**Deprotonation enthalpies (computed, isolated molecules, 298.15 K, ±0.02 eV)**

**CC(=O)N1CC1S(C)(=O)=O**

| ion formed | atom | deprotonation enthalpy (eV) |
| --- | --- | --- |
| [CH2-]C(=O)N1CC1S(C)(=O)=O | C | 15.320 |
| [CH2-]S(=O)(=O)C1CN1C(C)=O | C | 15.677 |
| CC(=O)N1C[C-]1S(C)(=O)=O | C | 15.748 |

**CC(=O)N1CC1c1ccc(C)cc1**

| ion formed | atom | deprotonation enthalpy (eV) |
| --- | --- | --- |
| [CH2-]C(=O)N1CC1c1ccc(C)cc1 | C | 15.833 |

**CC(=O)N1CC1c1cccs1**

| ion formed | atom | deprotonation enthalpy (eV) |
| --- | --- | --- |
| [CH2-]C(=O)N1CC1c1cccs1 | C | 15.672 |